# Conformers of COC(=O)[C@@H]1N[C@@H]2NCCC[C@@H]2[C@H]1[C@H](C)c1cnsn1, computed (isolated molecules, atoms numbered as in the SMILES, hydrogens last, machine-learned potential, ±0.004 eV)

conformer: shape | energy above the lowest (eV)
1: C1-O2-C3-O4 3°; O2-C3-C5-N6 -151°; C12-C13-C14-C15 -63°; C13-C14-C16-C17 -108°; N6 on C7 axial; C13 on C12 equatorial | 0.000
2: C1-O2-C3-O4 1°; O2-C3-C5-N6 -128°; C12-C13-C14-C15 -173°; C13-C14-C16-C17 92°; N6 on C7 equatorial; C13 on C12 axial; hydrogen bond N8-H···O4 2.27 Å | 0.044
3: C1-O2-C3-O4 1°; O2-C3-C5-N6 33°; C12-C13-C14-C15 -67°; C13-C14-C16-C17 77°; N6 on C7 axial; C13 on C12 equatorial | 0.113
4: C1-O2-C3-O4 0°; O2-C3-C5-N6 17°; C12-C13-C14-C15 -174°; C13-C14-C16-C17 -99°; N6 on C7 equatorial; C13 on C12 axial | 0.116
5: C1-O2-C3-O4 0°; O2-C3-C5-N6 31°; C12-C13-C14-C15 55°; C13-C14-C16-C17 118°; N6 on C7 axial; C13 on C12 equatorial | 0.144